**Bonds broken and formed (calculated, isolated molecules, 298.15 K, bond dissociation enthalpies in kJ/mol, ±3 kJ/mol)**

COC(=O)c1ccc(-c2ccccc2)s1 + CCl (chloromethane) -> COC(=O)c1ccc(C)s1 + Clc1ccccc1 (chlorobenzene); broken C-C in COC(=O)c1ccc(-c2ccccc2)s1 516, C-Cl in CCl (chloromethane) 350; formed C-C in COC(=O)c1ccc(C)s1 453, C-Cl in Clc1ccccc1 (chlorobenzene) 405; ΔH 866 - 858 = 8 kJ/mol